Conformers of CN[C@H]1CCC[C@H]1C(=O)OC, computed (gas phase, atoms numbered as in the SMILES, hydrogens last, machine-learned potential, ±0.004 eV)

{"conformer": "1", "shape": "C1-N2-C3-C4 168°; C6-C7-C8-O9 33°; C7-C8-O10-C11 -175°", "relative_energy_ev": 0.000}
{"conformer": "2", "shape": "C1-N2-C3-C4 176°; C6-C7-C8-O9 30°; C7-C8-O10-C11 -178°", "relative_energy_ev": 0.024}
{"conformer": "3", "shape": "C1-N2-C3-C4 167°; C6-C7-C8-O9 -138°; C7-C8-O10-C11 175°", "relative_energy_ev": 0.035}
{"conformer": "4", "shape": "C1-N2-C3-C4 70°; C6-C7-C8-O9 154°; C7-C8-O10-C11 -177°; hydrogen bond N2-H···O9 2.14 Å", "relative_energy_ev": 0.036}